**Reaction enthalpies from bond strengths (computed, isolated molecules, 298.15 K, bond dissociation enthalpies in kcal/mol, machine-learned potential, ±0.6 kcal/mol)**

CC(C)CCc1cccc(C=O)c1 + methane (C) -> acetaldehyde (CC=O) + CC(C)CCc1ccccc1
Broken: C-C in CC(C)CCc1cccc(C=O)c1 99.2, C-H in methane (C) 104.7
Formed: C-C in acetaldehyde (CC=O) 84.4, C-H in CC(C)CCc1ccccc1 112.4
ΔH = 203.9 - 196.8 = 7.1 kcal/mol

Sc1ccc2c(Cc3ccccc3)c[nH]c2c1 + ammonia (N) -> Nc1ccc2c(Cc3ccccc3)c[nH]c2c1 + hydrogen sulfide (S)
Broken: C-S in Sc1ccc2c(Cc3ccccc3)c[nH]c2c1 87.8, N-H in ammonia (N) 107.2
Formed: C-N in Nc1ccc2c(Cc3ccccc3)c[nH]c2c1 103.2, S-H in hydrogen sulfide (S) 90.9
ΔH = 195.0 - 194.1 = 0.9 kcal/mol